Vibrations, computed (gas phase, harmonic)

NC/N=C/CBr, C3H7BrN2

Harmonic vibrations (cm^-1): 42, 121, 141, 229, 303, 345, 471, 536, 649, 848, 895, 926, 970, 1032, 1091, 1146, 1191, 1233, 1246, 1375, 1393, 1405, 1474, 1505, 1674, 1713, 3010, 3029, 3099, 3106, 3190, 3509, 3593
Zero-point energy: 278 kJ/mol
Entropy at 298.15 K (vibrations below 60 cm^-1 counted as 60): 365.1 J/(mol K)
Rotational constants (GHz): 6.947, 0.753, 0.705

C1CO[C@@H]2CCCC[C@@H]2[C@@H]2CC[C@@H]2C1, C13H22O

Harmonic vibrations (cm^-1): 108, 113, 128, 167, 214, 226, 247, 273, 303, 334, 371, 383, 398, 451, 477, 496, 503, 566, 631, 712, 733, 760, 806, 832, 858, 863, 870, 911, 924, 931, 946, 955, 964, 986, 1022, 1044, 1051, 1060, 1070, 1085, 1104, 1110, 1130, 1155, 1163, 1170, 1181, 1218, 1229, 1244, 1256, 1267, 1269, 1277, 1282, 1289, 1313, 1326, 1329, 1347, 1354, 1371, 1372, 1378, 1385, 1389, 1394, 1407, 1413, 1421, 1427, 1477, 1486, 1488, 1490, 1493, 1498, 1508, 1510, 1513, 2937, 3004, 3006, 3010, 3018, 3020, 3022, 3024, 3027, 3042, 3048, 3053, 3056, 3064, 3067, 3068, 3076, 3076, 3080, 3102, 3108, 3162
Zero-point energy: 875 kJ/mol
Entropy at 298.15 K (vibrations below 60 cm^-1 counted as 60): 442.2 J/(mol K)
Rotational constants (GHz): 1.115, 0.588, 0.494